Computed deprotonation enthalpies (isolated molecules, 298.15 K, machine-learned potential, ±3 kJ/mol)

NC(=O)c1ccc2cc(C3CC3)oc2c1:

ion formed,atom,deprotonation enthalpy (kJ/mol)
[NH-]C(=O)c1ccc2cc(C3CC3)oc2c1,N,1482.3

NCCC=NCS:

ion formed,atom,deprotonation enthalpy (kJ/mol)
NCCC=NC[S-],S,1453.0
[NH-]CCC=NCS,N,1626.1

COCNS(=O)(=O)c1cccc(SC)c1:

ion formed,atom,deprotonation enthalpy (kJ/mol)
COC[N-]S(=O)(=O)c1cccc(SC)c1,N,1413.6

Cc1nc2ccc(C(=O)O)cc2[nH]1:

ion formed,atom,deprotonation enthalpy (kJ/mol)
Cc1nc2ccc(C(=O)[O-])cc2[nH]1,O,1426.7

Cc1cc(C(=O)c2cc(F)oc2Br)c(N)c(O)c1F:

ion formed,atom,deprotonation enthalpy (kJ/mol)
Cc1cc(C(=O)c2cc(F)oc2Br)c(N)c([O-])c1F,O,1398.0
Cc1cc(C(=O)c2cc(F)oc2Br)c([NH-])c(O)c1F,N,1421.4